Computed electron affinities of radicals (gas phase, 298.15 K, ±0.6 kcal/mol)

radical	anion	electron affinity (kcal/mol)
[NH]c1cccc(CCc2ccccc2)c1	[NH-]c1cccc(CCc2ccccc2)c1	38.5